Calculated conformers of O=C(O)C[C@@H]1C(=O)N[C@@H]1c1ccncc1 (gas phase, atoms numbered as in the SMILES, hydrogens last, machine-learned potential, ±0.4 kJ/mol)

| conformer | shape | energy above the lowest (kJ/mol) |
| --- | --- | --- |
| 1 | O1-C2-O3-H16 0°; O1-C2-C4-C5 5°; C2-C4-C5-C6 179°; N8-C9-C10-C11 167° | 0.0 |
| 2 | O1-C2-O3-H16 -1°; O1-C2-C4-C5 -155°; C2-C4-C5-C6 172°; N8-C9-C10-C11 164° | 9.3 |
| 3 | O1-C2-O3-H16 0°; O1-C2-C4-C5 -30°; C2-C4-C5-C6 -86°; N8-C9-C10-C11 -18° | 11.4 |